Reaction enthalpies from bond strengths (computed, isolated molecules, 298.15 K, bond dissociation enthalpies in kJ/mol, ±3 kJ/mol)

CN(C)CNS(=O)(=O)c1ccccc1 + S → CN(C)CNS(=O)(=O)c1cccc(S)c1 + [H][H]; broken C-H in CN(C)CNS(=O)(=O)c1ccccc1 473, S-H in S 380; formed C-S in CN(C)CNS(=O)(=O)c1cccc(S)c1 366, H-H in [H][H] 435; ΔH 853 - 801 = 52 kJ/mol